# Conformers, calculated (gas phase, atoms numbered as in the SMILES, hydrogens last, machine-learned potential, ±0.1 kcal/mol)

## COC(=O)COC(=O)[C@H](O)Br

| conformer | shape | energy above the lowest (kcal/mol) |
| --- | --- | --- |
| 1 | C1-O2-C3-O4 1°; O2-C3-C5-O6 178°; C3-C5-O6-C7 -75°; C5-O6-C7-O8 -2°; O6-C7-C9-O10 -161°; hydrogen bond O10-H···O8 2.16 Å | 0.00 |
| 2 | C1-O2-C3-O4 -3°; O2-C3-C5-O6 -9°; C3-C5-O6-C7 -73°; C5-O6-C7-O8 1°; O6-C7-C9-O10 -160°; hydrogen bond O10-H···O8 2.17 Å | 0.80 |
| 3 | C1-O2-C3-O4 0°; O2-C3-C5-O6 -177°; C3-C5-O6-C7 73°; C5-O6-C7-O8 4°; O6-C7-C9-O10 -157°; hydrogen bond O10-H···O8 2.18 Å | 0.86 |
| 4 | C1-O2-C3-O4 -1°; O2-C3-C5-O6 179°; C3-C5-O6-C7 -180°; C5-O6-C7-O8 4°; O6-C7-C9-O10 -159°; hydrogen bond O10-H···O8 2.17 Å | 2.13 |

## C/C=C/C(=O)CC#N

| conformer | shape | energy above the lowest (kcal/mol) |
| --- | --- | --- |
| 1 | C2-C3-C4-O5 176°; C3-C4-C6-C7 -62° | 0.00 |
| 2 | C2-C3-C4-O5 -2°; C3-C4-C6-C7 -39° | 0.07 |
| 3 | C2-C3-C4-O5 179°; C3-C4-C6-C7 -180° | 1.01 |
| 4 | C2-C3-C4-O5 -1°; C3-C4-C6-C7 179° | 1.02 |

## C/C=C\C(=O)CC#N

| conformer | shape | energy above the lowest (kcal/mol) |
| --- | --- | --- |
| 1 | C2-C3-C4-O5 -10°; C3-C4-C6-C7 -42° | 0.00 |
| 2 | C2-C3-C4-O5 -5°; C3-C4-C6-C7 47° | 0.03 |
| 3 | C2-C3-C4-O5 160°; C3-C4-C6-C7 -46° | 1.91 |

## COC(=O)c1ccccc1NC(C)=O

| conformer | shape | energy above the lowest (kcal/mol) |
| --- | --- | --- |
| 1 | C1-O2-C3-O4 0°; O2-C3-C5-C6 0°; C9-C10-N11-C12 1°; C10-N11-C12-C13 -179°; hydrogen bond N11-H···O4 1.82 Å | 0.00 |
| 2 | C1-O2-C3-O4 0°; O2-C3-C5-C6 0°; C9-C10-N11-C12 1°; C10-N11-C12-C13 178°; hydrogen bond N11-H···O4 1.82 Å | 0.04 |
| 3 | C1-O2-C3-O4 0°; O2-C3-C5-C6 -179°; C9-C10-N11-C12 -2°; C10-N11-C12-C13 -178° | 3.80 |
| 4 | C1-O2-C3-O4 1°; O2-C3-C5-C6 14°; C9-C10-N11-C12 -37°; C10-N11-C12-C13 -2°; hydrogen bond N11-H···O4 1.92 Å | 5.76 |

## O=C(Oc1nc[nH]n1)[C@H]1CCC[C@H](Cl)C1

| conformer | shape | energy above the lowest (kcal/mol) |
| --- | --- | --- |
| 1 | O1-C2-O3-C4 0°; C2-O3-C4-N5 -87°; O1-C2-C9-C10 -107°; C2 on C9 equatorial; Cl14 on C13 axial | 0.00 |
| 2 | O1-C2-O3-C4 7°; C2-O3-C4-N5 80°; O1-C2-C9-C10 -125°; C2 on C9 axial; Cl14 on C13 equatorial | 0.05 |
| 3 | O1-C2-O3-C4 -2°; C2-O3-C4-N5 -88°; O1-C2-C9-C10 -125°; C2 on C9 axial; Cl14 on C13 equatorial | 0.17 |
| 4 | O1-C2-O3-C4 1°; C2-O3-C4-N5 86°; O1-C2-C9-C10 -13°; C2 on C9 equatorial; Cl14 on C13 axial | 0.23 |
| 5 | O1-C2-O3-C4 1°; C2-O3-C4-N5 88°; O1-C2-C9-C10 9°; C2 on C9 axial; Cl14 on C13 equatorial | 0.48 |

## Cc1ccc(/C=C\OCC2CC2)cc1

| conformer | shape | energy above the lowest (kcal/mol) |
| --- | --- | --- |
| 1 | C4-C5-C6-C7 -1°; C6-C7-O8-C9 -173°; C7-O8-C9-C10 -173°; O8-C9-C10-C11 -81° | 0.00 |
| 2 | C4-C5-C6-C7 179°; C6-C7-O8-C9 -168°; C7-O8-C9-C10 -172°; O8-C9-C10-C11 -79° | 0.05 |
| 3 | C4-C5-C6-C7 179°; C6-C7-O8-C9 -165°; C7-O8-C9-C10 77°; O8-C9-C10-C11 79° | 0.18 |
| 4 | C4-C5-C6-C7 -3°; C6-C7-O8-C9 -161°; C7-O8-C9-C10 78°; O8-C9-C10-C11 -90° | 0.21 |
| 5 | C4-C5-C6-C7 -177°; C6-C7-O8-C9 177°; C7-O8-C9-C10 176°; O8-C9-C10-C11 35° | 0.35 |